Electron affinities of radicals, calculated (gas phase, 298.15 K, ±2 kJ/mol)

| radical | anion | electron affinity (kJ/mol) |
| --- | --- | --- |
| [CH2]C(=O)CC1CNC1=O | [CH2-]C(=O)CC1CNC1=O | 207.9 |
| CC(=O)[CH]C1CNC1=O | CC(=O)[CH-]C1CNC1=O | 204.8 |
| CC(=O)C[C]1CNC1=O | CC(=O)C[C-]1CNC1=O | 188.8 |
| CC(=O)CC1C[N]C1=O | CC(=O)CC1C[N-]C1=O | 293.6 |
| [CH2]C(=O)OC#CC | [CH2-]C(=O)OC#CC | 223.4 |
| C=NC(=O)[CH]NC(C)=O | C=NC(=O)[CH-]NC(C)=O | 203.6 |
| C=NC(=O)C[N]C(C)=O | C=NC(=O)C[N-]C(C)=O | 303.7 |
| [CH2]C(=O)NCC(=O)N=C | C=NC(=O)CNC([CH2-])=O | 195.0 |